# Calculated electron affinities of radicals (isolated molecules, 298.15 K, ±0.5 kcal/mol)

radical	anion	electron affinity (kcal/mol)
COc1ccc(CC([O])=CN(C)C)cc1	COc1ccc(CC([O-])=CN(C)C)cc1	30.1
[CH2]S(=O)(=O)C=C(O)CC(F)(F)F	[CH2-]S(=O)(=O)C=C(O)CC(F)(F)F	61.8
CS(=O)(=O)C=C([O])CC(F)(F)F	CS(=O)(=O)C=C([O-])CC(F)(F)F	82.8